**Electron affinities of radicals (computed, gas phase, 298.15 K, from a machine-learned potential, ±2 kJ/mol)**

{"radical": "[C]#CC(C)=C[N+](=O)[O-]", "anion": "[C-]#CC(C)=C[N+](=O)[O-]", "electron_affinity_kj_per_mol": 383.6}
{"radical": "COS(=O)(=O)c1cccc(C[NH])c1", "anion": "COS(=O)(=O)c1cccc(C[NH-])c1", "electron_affinity_kj_per_mol": 144.3}
{"radical": "[CH2]C(=O)C1CCCCC1P(C)C", "anion": "[CH2-]C(=O)C1CCCCC1P(C)C", "electron_affinity_kj_per_mol": 204.9}
{"radical": "CC(=O)[C]1CCCCC1P(C)C", "anion": "CC(=O)[C-]1CCCCC1P(C)C", "electron_affinity_kj_per_mol": 161.8}
{"radical": "CC1=C[N]C(N(C)C)=N1", "anion": "Cc1c[n-]c(N(C)C)n1", "electron_affinity_kj_per_mol": 165.1}
{"radical": "CC1=N[N]C(C2CC2)=C1", "anion": "Cc1cc(C2CC2)[n-]n1", "electron_affinity_kj_per_mol": 244.2}